Geometry and vibrations (computed, gas phase, Å, at the energy minimum)

C[C@@](CS)(C/C=N/O)c1cnc2ccccc2c1, C14H16N2OS:

Vibrational wavenumbers, cm⁻¹: 21, 32, 54, 59, 103, 130, 163, 174, 192, 204, 231, 269, 294, 308, 324, 334, 362, 372, 401, 418, 467, 485, 497, 504, 533, 585, 602, 614, 660, 679, 746, 764, 785, 800, 803, 855, 878, 882, 913, 918, 941, 959, 966, 978, 987, 992, 1002, 1016, 1035, 1072, 1110, 1144, 1152, 1165, 1185, 1203, 1220, 1233, 1266, 1282, 1290, 1300, 1334, 1346, 1379, 1396, 1411, 1416, 1443, 1456, 1467, 1487, 1497, 1504, 1521, 1534, 1614, 1648, 1669, 1702, 2700, 3032, 3038, 3053, 3099, 3109, 3112, 3124, 3130, 3151, 3174, 3188, 3191, 3202, 3211, 3845
Zero-point energy: 171.7 kcal/mol
Entropy at 298.15 K (vibrations below 60 cm^-1 counted as 60): 550.1 J/(mol K)
Rotational constants (GHz): 0.452, 0.294, 0.214

34
C[C@@](CS)(C/C=N/O)c1cnc2ccccc2c1
H -0.8757 -3.3104 1.5388
C -0.2524 1.8061 -1.6260
H 2.2570 -1.4171 1.4968
H 2.1677 -1.4252 -1.8292
C 1.2887 3.0568 -0.2041
N -0.9146 0.6683 -1.9858
O -3.4658 -0.0901 2.4090
H 0.8716 -1.0021 2.5123
H 1.5131 0.6683 1.0498
C 0.6326 1.8442 -0.5241
H 1.3199 -2.6917 2.2721
C 0.8292 0.6515 0.2120
H 0.2205 -3.0312 -1.2392
H 1.5712 5.1059 -0.7094
C 0.1839 4.1410 -2.0579
C -0.7042 -0.4079 -1.2685
H 1.9643 3.0802 0.6410
H -1.2544 -1.2884 -1.5823
C 1.0677 4.1820 -0.9561
H 1.0425 -3.8133 0.1008
N -2.9053 -0.9570 1.4618
C 0.3394 -1.8240 0.5670
C 1.2517 -1.7181 1.7848
H 0.0216 5.0351 -2.6432
C 0.1676 -0.4937 -0.1451
C -0.4643 2.9783 -2.3879
C -1.8011 -1.4308 1.8833
H -1.1446 2.9212 -3.2254
H -4.2654 0.2072 1.9702
C -1.0417 -2.3692 1.0073
C 0.9143 -2.8614 -0.4176
H -1.6606 -2.5897 0.1380
S 2.5478 -2.4835 -1.1036
H -1.4222 -1.1415 2.8605

C[C@@](CS)(C/C=N\O)c1cnc2ccccc2c1, C14H16N2OS:

Vibrational wavenumbers, cm⁻¹: 26, 38, 51, 63, 109, 130, 151, 171, 191, 224, 244, 264, 281, 317, 330, 355, 391, 392, 421, 459, 474, 486, 495, 533, 538, 609, 620, 654, 674, 686, 748, 765, 784, 797, 803, 845, 878, 893, 910, 920, 924, 936, 951, 964, 980, 987, 1003, 1004, 1035, 1062, 1111, 1144, 1152, 1162, 1177, 1204, 1220, 1228, 1265, 1289, 1298, 1325, 1338, 1349, 1376, 1394, 1398, 1411, 1419, 1455, 1470, 1487, 1497, 1502, 1516, 1534, 1614, 1647, 1668, 1710, 2700, 3042, 3050, 3058, 3110, 3118, 3121, 3130, 3145, 3176, 3176, 3190, 3193, 3203, 3212, 3846
Zero-point energy: 172.1 kcal/mol
Entropy at 298.15 K (vibrations below 60 cm^-1 counted as 60): 546.2 J/(mol K)
Rotational constants (GHz): 0.546, 0.247, 0.203

34
C[C@@](CS)(C/C=N\O)c1cnc2ccccc2c1
S 1.3035 1.0776 -3.1912
C -0.7192 -0.6745 -0.3456
H 0.8274 3.4618 0.4864
C 0.3914 0.1204 -0.2308
H -1.2316 1.5983 -1.9668
H -0.8751 3.1770 -1.2570
H -1.6649 -0.2709 -0.6807
C -0.1501 2.1676 1.8622
H 2.4847 1.6862 -1.1974
H 1.4730 2.9735 -1.8279
C 0.7121 -3.9368 0.7340
C 1.5879 -0.5109 0.2138
H -0.2948 -5.8057 0.8874
C -0.6433 -2.0507 -0.0239
H 1.4933 -0.1685 -2.7414
C 0.4056 1.6074 -0.5460
O -1.0963 4.1564 1.5622
H -1.7903 4.6398 2.0151
N -1.0548 2.9576 2.2946
H -2.7068 -2.5214 -0.4468
H 2.4926 0.0792 0.3160
C -1.6271 -4.2464 0.2070
C 0.7953 2.4010 0.7276
C -0.3813 -4.7583 0.6358
H 1.6750 -4.3031 1.0599
H -1.7219 1.9702 -0.3018
H -2.4793 -4.9069 0.1357
N 1.7116 -1.7798 0.5189
C 1.4949 1.9086 -1.5926
C 0.6016 -2.5655 0.4066
H -0.1080 1.2308 2.4042
C -1.7564 -2.9204 -0.1172
C -0.9425 2.1092 -1.0501
H 1.7933 2.0972 1.0498

CN[C@@H]1CCCN(C(F)(F)F)[C@@H]1CSc1cccnc1, C13H18F3N3S:

Vibrational wavenumbers, cm⁻¹: 15, 21, 32, 45, 56, 78, 95, 122, 144, 158, 203, 236, 242, 277, 302, 312, 322, 344, 358, 395, 404, 423, 444, 465, 484, 499, 548, 600, 611, 624, 642, 655, 721, 740, 761, 777, 812, 820, 838, 877, 904, 922, 951, 968, 975, 984, 1005, 1028, 1037, 1038, 1053, 1067, 1101, 1111, 1124, 1129, 1141, 1148, 1174, 1185, 1196, 1212, 1216, 1231, 1253, 1254, 1266, 1285, 1313, 1337, 1348, 1354, 1363, 1387, 1393, 1406, 1414, 1436, 1452, 1462, 1471, 1492, 1498, 1500, 1503, 1512, 1515, 1530, 1606, 1615, 2944, 2976, 3035, 3045, 3051, 3076, 3084, 3087, 3094, 3099, 3131, 3136, 3139, 3175, 3181, 3186, 3206, 3488
Zero-point energy: 193.7 kcal/mol
Entropy at 298.15 K (vibrations below 60 cm^-1 counted as 60): 590.8 J/(mol K)
Rotational constants (GHz): 0.422, 0.240, 0.199

38
CN[C@@H]1CCCN(C(F)(F)F)[C@@H]1CSc1cccnc1
F -0.8496 -2.7030 1.8003
C -1.3159 2.8972 -1.1876
C -2.9925 3.5721 0.3759
C -3.1745 1.5149 -0.5892
C -1.8134 3.8484 -0.3101
C 1.2104 -0.4671 0.6537
H 1.6660 -3.1523 1.0665
H -0.4132 3.0787 -1.7553
H 3.5555 0.8131 1.4671
C -0.0453 -0.5953 -0.2264
H -3.4092 4.2970 1.0629
C -1.3706 -2.4770 0.5600
H 0.7273 0.9437 -1.5262
N 1.5941 0.9374 0.7362
F -1.8797 -3.6491 0.1735
H 2.3281 0.7593 2.7409
H 2.6347 -3.4298 -0.3751
H 0.6463 -0.6338 -2.2920
S -1.4468 0.4135 -2.4132
C 1.8616 -2.7918 0.0551
C 2.3332 -1.3422 0.1130
H -1.3094 4.7934 -0.1679
H 0.9387 -0.8590 1.6466
C 0.5956 -2.9160 -0.7843
C 0.1317 0.0378 -1.6067
N -0.4675 -1.9902 -0.3789
H 3.2151 -1.2626 0.7480
C 2.5862 1.2026 1.7706
F -2.3811 -1.6269 0.7456
H -0.8534 -0.0627 0.2760
N -3.6729 2.4325 0.2432
H 0.7634 1.4798 0.9463
H 2.6205 -0.9882 -0.8811
H 0.1952 -3.9252 -0.7506
H 0.8298 -2.7062 -1.8293
C -2.0055 1.6940 -1.3301
H -3.7222 0.5850 -0.6740
H 2.6897 2.2779 1.8967

CN[C@@H]1CCCN(C(F)(F)F)[C@H]1CSc1cccnc1, C13H18F3N3S:

Vibrational wavenumbers, cm⁻¹: 17, 28, 42, 44, 60, 71, 95, 117, 148, 178, 184, 216, 224, 233, 266, 308, 331, 340, 380, 404, 433, 444, 447, 468, 476, 514, 539, 594, 618, 627, 643, 698, 718, 735, 741, 769, 798, 800, 854, 878, 912, 921, 934, 950, 958, 987, 994, 1009, 1033, 1034, 1054, 1080, 1085, 1106, 1123, 1129, 1140, 1144, 1165, 1173, 1179, 1208, 1215, 1227, 1250, 1260, 1270, 1292, 1317, 1333, 1350, 1361, 1365, 1381, 1392, 1394, 1412, 1438, 1458, 1462, 1484, 1487, 1498, 1503, 1505, 1513, 1516, 1536, 1607, 1616, 2989, 3022, 3037, 3040, 3050, 3052, 3074, 3094, 3100, 3106, 3125, 3127, 3131, 3160, 3182, 3198, 3212, 3556
Zero-point energy: 193.7 kcal/mol
Entropy at 298.15 K (vibrations below 60 cm^-1 counted as 60): 595.2 J/(mol K)
Rotational constants (GHz): 0.572, 0.165, 0.151

38
CN[C@@H]1CCCN(C(F)(F)F)[C@H]1CSc1cccnc1
C 4.0103 -3.3207 2.8213
C -2.5364 0.8380 0.5116
C -0.4324 0.2433 -0.7597
H 4.6933 -1.0723 0.5784
H -2.4849 2.8265 1.3529
H -2.5703 2.8019 -0.3977
H -3.0060 -0.1126 -3.8692
H 0.1014 -1.6040 0.1825
H -0.0809 -0.1534 -1.7085
F -0.9115 2.8846 -2.4729
H -0.1580 2.0576 1.3219
H -2.5324 1.3843 -2.1060
C 1.9609 -2.2761 2.1543
C -2.3711 -0.4134 -3.0390
C -1.9645 0.0532 -0.6691
H 2.0900 -3.8502 3.6148
C -0.6063 2.4277 0.3967
H 0.8890 -2.1753 2.2369
C 4.0883 -1.6721 1.2485
H -3.6206 0.7394 0.4921
F 0.7622 1.5720 -2.8070
N 4.7365 -2.5613 1.9925
H 4.5589 -4.0394 3.4147
H -1.3299 -0.3592 -3.3771
C 2.7000 -1.4792 1.2854
F 1.0037 3.3942 -1.6694
H -2.1479 -1.0132 -0.5045
H -0.0917 -0.2732 1.3313
C 0.2008 2.3470 -1.8821
C 2.6328 -3.2140 2.9307
N -0.0355 1.6523 -0.7062
N -2.6835 0.4104 -1.8818
H -0.2914 3.4617 0.2848
H -2.5977 -1.4539 -2.8057
H -2.1849 0.3988 1.4482
S 2.0526 -0.2149 0.2489
C -2.1231 2.3059 0.4653
C 0.2804 -0.5405 0.3424

CNc1nccnc1C(=O)COB(O)c1cc(OC)sn1, C11H13BN4O4S:

Vibrational wavenumbers, cm⁻¹: 14, 17, 29, 53, 78, 100, 110, 111, 118, 136, 150, 160, 204, 217, 219, 251, 272, 288, 301, 340, 382, 406, 410, 439, 458, 514, 536, 545, 560, 574, 583, 597, 617, 624, 625, 696, 720, 779, 810, 812, 824, 826, 856, 883, 902, 975, 982, 1008, 1026, 1045, 1078, 1100, 1118, 1148, 1162, 1178, 1184, 1210, 1220, 1244, 1263, 1275, 1298, 1322, 1367, 1373, 1392, 1424, 1431, 1446, 1461, 1480, 1490, 1495, 1502, 1506, 1514, 1520, 1565, 1571, 1589, 1641, 1728, 3035, 3046, 3084, 3109, 3110, 3136, 3151, 3171, 3172, 3203, 3248, 3570, 3856
Zero-point energy: 159.2 kcal/mol
Entropy at 298.15 K (vibrations below 60 cm^-1 counted as 60): 614.9 J/(mol K)
Rotational constants (GHz): 0.444, 0.169, 0.149

34
CNc1nccnc1C(=O)COB(O)c1cc(OC)sn1
O 1.6553 -3.4323 1.1995
C -1.8587 3.3565 1.9865
H 2.3568 -0.0988 -1.0312
H -2.5242 3.6044 1.1608
C -1.6378 -2.8701 -1.4693
C 2.5052 -0.0813 0.0460
C -2.9296 -4.7893 -1.2641
H -2.0973 -5.4508 -1.5044
O 2.5666 -1.3752 0.5943
H -3.8508 -5.1842 -1.6772
N -0.7671 2.5178 1.5456
C -0.6687 -3.2139 -0.5643
C 1.1883 2.0915 0.1813
H -0.6332 -4.1232 0.0116
N 2.0681 2.5166 -0.7216
C 1.3775 0.7160 0.6758
H 2.6364 4.0938 -1.9317
C 1.9200 3.7487 -1.2006
N 0.1161 -1.1342 -1.2673
H -3.0180 -4.6872 -0.1825
H -1.4881 4.2889 2.4089
O -2.7412 -3.5153 -1.8703
S -1.2695 -1.3323 -2.1400
H -2.4145 2.8143 2.7454
B 1.5597 -2.2801 0.4767
N -0.0242 4.1668 0.1274
H 0.7516 5.5556 -1.1696
H 2.4297 -3.4218 1.7660
C 0.3143 -2.1870 -0.4802
O 0.6718 0.2258 1.5427
C 0.1204 2.9264 0.6269
H 3.4516 0.4156 0.2505
H -0.6380 1.5826 1.8999
C 0.8716 4.5558 -0.7714